Bond dissociation enthalpy by substituent (computed, isolated molecules, 298.15 K, machine-learned potential, ±0.02 eV)

substituent: molecule | product | bond dissociation enthalpy (eV)
cyclopropyl: NC(=O)CCc1cccc(C2CC2)c1 | [CH2]C(N)=O + [CH2]c1cccc(C2CC2)c1 | 3.260
fluoro: NC(=O)CCc1cccc(F)c1 | [CH2]C(N)=O + [CH2]c1cccc(F)c1 | 3.261
hydroxymethyl: NC(=O)CCc1cccc(CO)c1 | [CH2]C(N)=O + [CH2]c1cccc(CO)c1 | 3.262
aminomethyl: NCc1cccc(CCC(N)=O)c1 | [CH2]c1cccc(CN)c1 + [CH2]C(N)=O | 3.267
chloro: NC(=O)CCc1cccc(Cl)c1 | [CH2]C(N)=O + [CH2]c1cccc(Cl)c1 | 3.269
ethynyl: C#Cc1cccc(CCC(N)=O)c1 | C#Cc1cccc([CH2])c1 + [CH2]C(N)=O | 3.273
isopropyl: CC(C)c1cccc(CCC(N)=O)c1 | [CH2]c1cccc(C(C)C)c1 + [CH2]C(N)=O | 3.274
methoxy: COc1cccc(CCC(N)=O)c1 | [CH2]c1cccc(OC)c1 + [CH2]C(N)=O | 3.278
tert-butyl: CC(C)(C)c1cccc(CCC(N)=O)c1 | [CH2]c1cccc(C(C)(C)C)c1 + [CH2]C(N)=O | 3.279
phenyl: NC(=O)CCc1cccc(-c2ccccc2)c1 | [CH2]C(N)=O + [CH2]c1cccc(-c2ccccc2)c1 | 3.281
acetyl: CC(=O)c1cccc(CCC(N)=O)c1 | [CH2]c1cccc(C(C)=O)c1 + [CH2]C(N)=O | 3.293
acetoxy: CC(=O)Oc1cccc(CCC(N)=O)c1 | [CH2]c1cccc(OC(C)=O)c1 + [CH2]C(N)=O | 3.362